Bond lengths and angles (calculated, gas phase, atoms numbered as in the SMILES, hydrogens last)

**CC(=O)N/C=C/C=C/C=C/C(C)(C)C**

bond: length (Å)
C1-C2: 1.507
C2=O3: 1.214
C2-N4: 1.373
N4-C5: 1.390
C5=C6: 1.343
C6-C7: 1.442
C7=C8: 1.348
C8-C9: 1.447
C9=C10: 1.342
C10-C11: 1.504
C11-C12: 1.524
C11-C13: 1.532
C11-C14: 1.532

angle: value (degrees)
C1-C2-O3: 122.5
C1-C2-N4: 115.2
O3-C2-N4: 122.3
C2-N4-C5: 122.7
N4-C5-C6: 123.6
C5-C6-C7: 122.6
C6-C7-C8: 124.1
C7-C8-C9: 123.6
C8-C9-C10: 123.4
C9-C10-C11: 127.2
C10-C11-C12: 112.4
C10-C11-C13: 108.4
C10-C11-C14: 108.3
C12-C11-C13: 109.4

**CC(=O)N/C=C/C=C\C=C\C(C)(C)C**

bond: length (Å)
C1-C2: 1.507
C2=O3: 1.214
C2-N4: 1.373
N4-C5: 1.390
C5=C6: 1.343
C6-C7: 1.446
C7=C8: 1.351
C8-C9: 1.450
C9=C10: 1.342
C10-C11: 1.504
C11-C12: 1.524
C11-C13: 1.532
C11-C14: 1.532

angle: value (degrees)
C1-C2-O3: 122.7
C1-C2-N4: 115.1
O3-C2-N4: 122.2
C2-N4-C5: 122.6
N4-C5-C6: 123.8
C5-C6-C7: 121.7
C6-C7-C8: 126.3
C7-C8-C9: 126.1
C8-C9-C10: 122.8
C9-C10-C11: 127.2
C10-C11-C12: 112.5
C10-C11-C13: 108.4
C10-C11-C14: 108.3
C12-C11-C13: 109.3

**CC(=O)N/C=C/C=C/C=C\C(C)C**

bond: length (Å)
C1-C2: 1.507
C2=O3: 1.214
C2-N4: 1.373
N4-C5: 1.390
C5=C6: 1.343
C6-C7: 1.443
C7=C8: 1.349
C8-C9: 1.448
C9=C10: 1.344
C10-C11: 1.499
C11-C12: 1.528
C11-C13: 1.528

angle: value (degrees)
C1-C2-O3: 122.7
C1-C2-N4: 115.1
O3-C2-N4: 122.2
C2-N4-C5: 122.7
N4-C5-C6: 123.5
C5-C6-C7: 123.0
C6-C7-C8: 123.6
C7-C8-C9: 123.3
C8-C9-C10: 126.3
C9-C10-C11: 127.4
C10-C11-C12: 110.2
C10-C11-C13: 110.2
C12-C11-C13: 110.4

**CC(=O)N/C=C/C=C/C=C\C(N)=O**

bond: length (Å)
C1-C2: 1.507
C2=O3: 1.213
C2-N4: 1.375
N4-C5: 1.387
C5=C6: 1.344
C6-C7: 1.440
C7=C8: 1.351
C8-C9: 1.442
C9=C10: 1.349
C10-C11: 1.480
C11-N12: 1.365
C11=O13: 1.220

angle: value (degrees)
C1-C2-O3: 122.7
C1-C2-N4: 115.1
O3-C2-N4: 122.1
C2-N4-C5: 122.5
N4-C5-C6: 123.8
C5-C6-C7: 122.2
C6-C7-C8: 123.8
C7-C8-C9: 121.0
C8-C9-C10: 127.6
C9-C10-C11: 125.3
C10-C11-N12: 113.8
C10-C11-O13: 125.0
N12-C11-O13: 121.2